# Proton affinities (calculated, gas phase, 298.15 K, machine-learned potential, ±2 kJ/mol)

## C#CC=C=CCC(=O)O

ion formed: atom, proton affinity (kJ/mol)
C#CC=C=CCC(O)=[OH+]: O, 820

## C#CCC=C=CC#N

C#CCC=C=CC#[NH+]: N, 806